Vibrations of c1ncc(Oc2nc3c(o2)CCCCC3)nn1, C11H12N4O2 (calculated, isolated molecules, harmonic)

Frequencies (harmonic, cm-1): 23, 33, 50, 76, 158, 177, 196, 250, 268, 286, 312, 357, 390, 398, 401, 503, 510, 563, 616, 622, 629, 657, 724, 747, 770, 799, 825, 847, 858, 881, 923, 926, 974, 980, 984, 1033, 1043, 1069, 1092, 1101, 1114, 1125, 1173, 1178, 1186, 1225, 1241, 1263, 1294, 1301, 1317, 1323, 1355, 1388, 1390, 1397, 1405, 1408, 1434, 1446, 1486, 1486, 1493, 1496, 1501, 1575, 1611, 1650, 1688, 3015, 3019, 3020, 3031, 3033, 3071, 3077, 3082, 3089, 3093, 3191, 3222
Zero-point energy: 144.3 kcal/mol
Entropy at 298.15 K (vibrations below 60 cm^-1 counted as 60): 487.4 J/(mol K)
Rotational constants (GHz): 1.301, 0.228, 0.224